Dissociation curves, calculated (isolated molecules, molecules kept rigid in the shapes that they have in contact, zero with the same shapes far apart, ±0.4 kJ/mol)

BrC1C=C1 and C=C, Br···C:

distance (Å): energy (kJ/mol)
- 3.56: -8
- 3.76: -10
- 3.96: -11
- 4.16: -11
- 4.36: -10
- 4.66: -8
- 4.96: -6
- 5.46: -4
- 5.96: -2
- 6.96: -1
- 7.96: 0
- 9.96: 0

C[C@@H](O)S and N, H···N:

- 1.48: -13
- 1.68: -33
- 1.88: -38
- 2.08: -35
- 2.28: -31
- 2.58: -23
- 2.88: -17
- 3.38: -10
- 3.88: -6
- 4.88: -2
- 5.88: -1
- 7.88: 0

[NH4+] and c1ccsc1, N···S:

- 2.94: -54
- 3.14: -73
- 3.34: -78
- 3.54: -75
- 3.74: -68
- 4.04: -57
- 4.34: -47
- 4.84: -33
- 5.34: -23
- 6.34: -12
- 7.34: -7
- 9.34: -3

C/C=C(/C)Br and CC(C)=O, Br···C:

- 3.26: -11
- 3.46: -18
- 3.66: -20
- 3.86: -19
- 4.06: -17
- 4.36: -13
- 4.66: -10
- 5.16: -6
- 5.66: -4
- 6.66: -2
- 7.66: -1
- 9.66: 0